Calculated positions (Å), a molecule relaxed and distorted. Atoms in the order of the SMILES, hydrogens last

# O=C(O)CNC(=S)NCCl

5.533 eV higher:
17
positions
O -1.518 -1.734 -0.353
C -0.429 -2.311 -0.113
O -0.291 -3.483 0.059
C 0.420 -1.555 0.855
N 0.210 0.052 0.647
C 0.611 0.649 -0.728
S 1.437 -0.201 -1.800
N 0.457 1.855 -0.793
C -0.245 2.754 0.200
Cl -1.999 2.238 0.139
H -0.901 -3.969 -0.459
H 1.570 -1.661 0.543
H 0.162 -1.552 1.735
H -0.642 0.543 0.931
H 0.598 2.225 -1.527
H 0.338 2.508 1.085
H -0.201 3.800 -0.090

Relaxed:
17
positions
O -1.541 -1.813 -0.506
C -0.530 -2.228 -0.012
O -0.169 -3.522 -0.013
C 0.476 -1.389 0.748
N 0.290 0.018 0.514
C 0.706 0.565 -0.661
S 1.568 -0.237 -1.823
N 0.385 1.886 -0.810
C -0.214 2.696 0.173
Cl -1.994 2.379 0.412
H -0.859 -4.001 -0.489
H 1.480 -1.682 0.456
H 0.350 -1.593 1.811
H -0.560 0.406 0.896
H 0.519 2.246 -1.738
H 0.232 2.528 1.149
H -0.138 3.737 -0.110